**Calculated bond lengths and angles (gas phase, atoms numbered as in the SMILES, hydrogens last)**

N#C/C=N/C(=O)CCC#N

bond,length (Å)
N1#C2,1.157
C2-C3,1.441
C3=N4,1.272
N4-C5,1.423
C5=O6,1.204
C5-C7,1.506
C7-C8,1.524
C8-C9,1.463
C9#N10,1.156
C3-H11,1.089
C7-H12,1.090
C7-H13,1.091
C8-H14,1.088
C8-H15,1.088

angle,value (degrees)
N1-C2-C3,177.5
C2-C3-N4,119.8
C3-N4-C5,115.3
N4-C5-O6,122.5
N4-C5-C7,113.0
O6-C5-C7,124.4
C5-C7-C8,111.7
C7-C8-C9,110.9
C8-C9-N10,177.4

N#C/C=N\C(=O)CCC#N

bond,length (Å)
N1#C2,1.158
C2-C3,1.449
C3=N4,1.269
N4-C5,1.417
C5=O6,1.203
C5-C7,1.505
C7-C8,1.525
C8-C9,1.462
C9#N10,1.156
C3-H11,1.083
C7-H12,1.090
C7-H13,1.092
C8-H14,1.088
C8-H15,1.088

angle,value (degrees)
N1-C2-C3,178.2
C2-C3-N4,123.6
C3-N4-C5,119.9
N4-C5-O6,121.3
N4-C5-C7,113.7
O6-C5-C7,124.9
C5-C7-C8,110.8
C7-C8-C9,110.8
C8-C9-N10,178.4

N#C/C=N/C(=O)CCC(=O)O

bond,length (Å)
N1#C2,1.157
C2-C3,1.443
C3=N4,1.270
N4-C5,1.414
C5=O6,1.204
C5-C7,1.510
C7-C8,1.517
C8-C9,1.503
C9=O10,1.207
C9-O11,1.340
C3-H12,1.088
C7-H13,1.091
C7-H14,1.088
C8-H15,1.090
C8-H16,1.089
O11-H17,0.966

angle,value (degrees)
N1-C2-C3,177.1
C2-C3-N4,119.7
C3-N4-C5,116.8
N4-C5-O6,122.1
N4-C5-C7,113.9
O6-C5-C7,123.8
C5-C7-C8,110.1
C7-C8-C9,110.5
C8-C9-O10,124.8
C8-C9-O11,112.3
O10-C9-O11,122.9

N#C/C=N/C(=O)CCCO

bond,length (Å)
N1#C2,1.157
C2-C3,1.443
C3=N4,1.269
N4-C5,1.427
C5=O6,1.205
C5-C7,1.505
C7-C8,1.528
C8-C9,1.512
C9-O10,1.425
C3-H11,1.087
C7-H12,1.092
C7-H13,1.089
C8-H14,1.091
C8-H15,1.090
C9-H16,1.092
C9-H17,1.094
O10-H18,0.958

angle,value (degrees)
N1-C2-C3,177.3
C2-C3-N4,119.8
C3-N4-C5,115.7
N4-C5-O6,121.4
N4-C5-C7,113.4
O6-C5-C7,124.9
C5-C7-C8,114.6
C7-C8-C9,112.8
C8-C9-O10,107.8

N#C/C=N\C(=O)CCCO

bond,length (Å)
N1#C2,1.157
C2-C3,1.449
C3=N4,1.269
N4-C5,1.422
C5=O6,1.206
C5-C7,1.507
C7-C8,1.525
C8-C9,1.519
C9-O10,1.421
C3-H11,1.083
C7-H12,1.090
C7-H13,1.092
C8-H14,1.091
C8-H15,1.091
C9-H16,1.092
C9-H17,1.090
O10-H18,0.961

angle,value (degrees)
N1-C2-C3,176.6
C2-C3-N4,125.4
C3-N4-C5,119.3
N4-C5-O6,121.3
N4-C5-C7,114.2
O6-C5-C7,124.2
C5-C7-C8,111.4
C7-C8-C9,110.5
C8-C9-O10,111.9

N#C/C=N\C(=O)CF

bond,length (Å)
N1#C2,1.158
C2-C3,1.448
C3=N4,1.268
N4-C5,1.408
C5=O6,1.201
C5-C7,1.514
C7-F8,1.375
C3-H9,1.083
C7-H10,1.087
C7-H11,1.089

angle,value (degrees)
N1-C2-C3,179.2
C2-C3-N4,123.7
C3-N4-C5,121.0
N4-C5-O6,122.7
N4-C5-C7,115.0
O6-C5-C7,122.0
C5-C7-F8,111.4